**Reaction enthalpies from bond strengths (computed, isolated molecules, 298.15 K, bond dissociation enthalpies in kJ/mol, ±2 kJ/mol)**

Fc1cc2ccc(S)cc2o1 + CCl (chloromethane) -> CSc1ccc2cc(F)oc2c1 + Cl (hydrogen chloride)
Broken: S-H in Fc1cc2ccc(S)cc2o1 328.4, C-Cl in CCl (chloromethane) 349.7
Formed: S-C in CSc1ccc2cc(F)oc2c1 272.3, H-Cl in Cl (hydrogen chloride) 431.1
ΔH = 678.1 - 703.4 = -25.3 kJ/mol